**Proton affinities of NC=C=Cc1ccc([N+](=O)[O-])cc1 (calculated, isolated molecules, 298.15 K, from a machine-learned potential, ±0.6 kcal/mol)**

ion formed: atom; proton affinity (kcal/mol)
[NH3+]C=C=Cc1ccc([N+](=O)[O-])cc1: N; 205.7